Computed positions (Å), relaxed positions (Å), forces (eV/Å, ±0.009) and work on the way back, half of force times distance (eV), distorted molecules. Atoms in the order of the SMILES, hydrogens last

**C#CCCC[C@H](Br)C(F)(F)F**

atom x y z x0 y0 z0 Fx Fy Fz work
C1 -0.24 0.88 -2.90 -0.24 0.88 -2.90 0.03 -0.05 0.04 0.00
C2 0.27 -0.01 -2.26 0.27 -0.01 -2.26 -0.01 0.02 -0.02 0.00
C3 0.85 -1.06 -1.43 0.85 -1.06 -1.43 -0.01 0.01 0.01 0.00
C4 -0.11 -1.57 -0.35 -0.11 -1.57 -0.35 0.03 0.05 -0.01 0.00
C5 -0.70 -0.46 0.52 -0.70 -0.46 0.52 -0.09 0.24 0.20 0.00
C6 0.33 0.47 1.13 0.33 0.47 1.13 0.23 0.81 0.47 0.00
Br7 1.59 -0.48 2.24 1.59 -0.48 2.24 0.11 -0.10 0.01 0.00
C8 -0.25 1.63 2.00 -0.33 1.56 1.95 -4.75 -4.86 -3.01 0.44
F9 -1.14 2.29 1.17 -1.14 2.29 1.17 0.75 0.30 0.50 0.00
F10 0.57 2.40 2.48 0.57 2.40 2.48 2.86 3.00 1.91 0.00
F11 -1.07 1.08 2.95 -1.07 1.08 2.95 0.75 0.65 0.01 0.00
H12 -0.68 1.65 -3.48 -0.68 1.65 -3.48 -0.02 0.02 -0.02 0.00
H13 1.77 -0.69 -0.97 1.77 -0.69 -0.97 0.00 0.00 0.00 0.00
H14 1.14 -1.90 -2.07 1.14 -1.90 -2.07 0.01 -0.01 -0.01 0.00
H15 -0.93 -2.10 -0.82 -0.93 -2.10 -0.82 0.00 0.01 0.01 0.00
H16 0.42 -2.28 0.28 0.42 -2.28 0.28 0.02 -0.02 0.01 0.00
H17 -1.37 0.16 -0.09 -1.37 0.16 -0.09 0.00 0.00 0.02 0.00
H18 -1.30 -0.90 1.31 -1.30 -0.90 1.31 -0.01 0.01 0.00 0.00
H19 0.92 0.97 0.36 0.92 0.97 0.36 0.09 -0.08 -0.12 0.00

Sum of the work: 0.44 eV. Energy above the relaxed shape: 0.37 eV

**CC(=O)[C@H]1COOO1**

atom x y z x0 y0 z0 Fx Fy Fz work
C1 -0.33 1.71 1.04 -0.37 1.69 1.01 -0.38 -1.36 -1.83 0.05
C2 0.51 0.96 -0.10 0.40 0.97 -0.06 -10.36 -1.80 4.16 0.64
O3 1.53 1.27 -0.40 1.49 1.31 -0.45 8.32 2.10 -2.84 -0.05
C4 -0.27 -0.28 -0.75 -0.25 -0.24 -0.72 0.95 1.11 1.43 0.05
C5 0.72 -1.44 -0.75 0.70 -1.46 -0.74 -0.01 -1.23 -0.76 0.01
O6 0.01 -2.49 0.03 0.00 -2.44 0.01 1.23 1.42 -2.03 0.05
O7 -0.70 -1.64 0.83 -0.79 -1.63 0.90 -1.25 -0.30 3.32 0.17
O8 -1.43 -0.74 0.00 -1.40 -0.71 -0.03 1.48 0.23 -1.63 0.05
H9 -1.33 1.97 0.68 -1.34 2.01 0.62 0.11 0.17 -0.46 0.02
H10 0.16 2.58 1.38 0.21 2.54 1.36 0.70 0.68 0.40 0.00
H11 -0.59 1.01 1.81 -0.57 1.00 1.83 0.40 -0.39 0.65 0.01
H12 -0.52 0.07 -1.72 -0.58 0.04 -1.72 -0.78 0.01 -1.11 0.02
H13 0.91 -1.85 -1.76 0.85 -1.87 -1.73 -0.02 0.15 0.81 0.01
H14 1.65 -1.07 -0.28 1.65 -1.20 -0.27 -0.38 -0.80 -0.11 0.05

Sum of the work: 1.09 eV. Energy above the relaxed shape: 1.03 eV

**CSCSC(=O)CCO**

atom x y z x0 y0 z0 Fx Fy Fz work
C1 1.68 2.29 0.03 1.68 2.29 0.03 -0.01 0.01 -0.02 0.00
S2 3.19 1.31 0.11 3.19 1.31 0.11 0.01 -0.01 0.00 0.00
C3 2.53 -0.30 -0.34 2.53 -0.30 -0.34 0.00 0.02 -0.01 0.00
S4 1.37 -1.01 0.85 1.37 -1.01 0.85 -0.03 -0.02 0.04 0.00
C5 -0.17 -0.68 0.03 -0.17 -0.68 0.03 -0.30 -0.04 -0.17 0.00
O6 -0.25 -0.20 -1.08 -0.25 -0.20 -1.08 0.05 0.02 -0.03 0.00
C7 -1.37 -1.06 0.86 -1.37 -1.06 0.86 -0.79 -0.33 0.26 0.00
C8 -2.69 -1.23 0.06 -2.62 -1.20 0.01 4.70 1.75 -3.74 0.28
O9 -3.03 0.02 -0.55 -3.03 0.02 -0.55 -0.65 -0.35 0.55 0.00
H10 1.96 3.30 0.28 1.96 3.30 0.28 0.00 0.01 0.00 0.00
H11 0.95 1.93 0.75 0.95 1.93 0.75 -0.01 0.00 0.01 0.00
H12 1.26 2.26 -0.97 1.26 2.26 -0.97 0.00 -0.01 0.01 0.00
H13 2.01 -0.25 -1.30 2.01 -0.25 -1.30 0.00 -0.01 -0.01 0.00
H14 3.37 -0.98 -0.42 3.37 -0.98 -0.42 -0.01 0.00 0.00 0.00
H15 -1.52 -0.26 1.59 -1.52 -0.26 1.59 0.06 0.02 0.04 0.00
H16 -1.16 -1.97 1.42 -1.16 -1.97 1.42 0.10 0.02 0.07 0.00
H17 -2.45 -1.95 -0.77 -2.45 -1.95 -0.77 -0.51 0.27 0.80 0.00
H18 -3.44 -1.55 0.63 -3.44 -1.55 0.63 -2.74 -0.98 2.01 0.00
H19 -2.32 0.30 -1.14 -2.32 0.30 -1.14 0.12 -0.37 0.17 0.00

Sum of the work: 0.28 eV. Energy above the relaxed shape: 0.26 eV